Calculated interaction energies of C=CCSC=C and CNC(C)=O, S···N (gas phase, molecules kept rigid in the shapes that they have in contact, zero with the same shapes far apart, ±0.4 kJ/mol)

distance (Å)	interaction energy (kJ/mol)
3.33	-17
3.53	-26
3.73	-28
3.93	-27
4.13	-24
4.43	-19
4.73	-15
5.23	-10
5.73	-6
6.73	-3
7.73	-1
9.73	-1